Computed isomers of C12H22N2Si (isolated molecules, 298.15 K, ±3 kJ/mol)

isomer	relative enthalpy (kJ/mol)
C[Si](C)(C)[C@@H](CN)Cc1ccc(N)cc1	0
C=Cc1ccnn1[Si](C)(C)CC(C)(C)C	31
CN(C)c1ccccc1NC[Si](C)(C)C	60
C#CN1CN[C@@H]2CCC[C@@]21C[Si](C)(C)C	214